One bond to hydrogen stretched or pressed, calculated positions (Å) and forces (eV/Å, ±0.009). Atoms in the order of the SMILES, hydrogens last

| molecule | bond | relaxed length (Å) | length (Å) | force on H, away from its neighbour (eV/Å) | energy above the relaxed shape (eV) |
| --- | --- | --- | --- | --- | --- |
| C=NCC1CCC1 | C5–H13 | 1.09 | 0.96 | 6.24 | 0.36 |
| C=CC=C=CCCl | C1–H8 | 1.07 | 1.40 | -4.83 | 1.06 |
| C[Si](C)(C)[C@@H]1C(=O)NC(=O)[C@H]1CCl | C5–H23 | 1.09 | 1.42 | -4.39 | 0.98 |

# C=NCC1CCC1

| atom | x (Å) | y (Å) | z (Å) | Fx (eV/Å) | Fy (eV/Å) | Fz (eV/Å) |
| --- | --- | --- | --- | --- | --- | --- |
| C1 | 0.98 | -1.45 | -2.36 | -0.01 | 0.00 | 0.00 |
| N2 | 0.14 | -1.71 | -1.45 | -0.01 | 0.01 | -0.01 |
| C3 | -0.71 | -0.61 | -1.01 | 0.02 | 0.00 | 0.02 |
| C4 | -0.44 | -0.30 | 0.44 | -0.04 | -0.06 | 0.09 |
| C5 | 0.92 | 0.35 | 0.80 | -1.95 | -3.35 | 4.50 |
| C6 | 0.17 | 1.21 | 1.85 | -0.03 | -0.10 | 0.05 |
| C7 | -1.14 | 0.92 | 1.07 | 0.00 | -0.01 | 0.01 |
| H8 | 1.07 | -0.46 | -2.82 | 0.00 | -0.01 | 0.01 |
| H9 | 1.65 | -2.23 | -2.69 | 0.01 | 0.00 | -0.01 |
| H10 | -0.56 | 0.29 | -1.62 | 0.00 | 0.00 | -0.02 |
| H11 | -1.75 | -0.93 | -1.13 | 0.01 | 0.01 | 0.00 |
| H12 | -0.60 | -1.19 | 1.04 | -0.02 | 0.00 | 0.00 |
| H13 | 1.24 | 0.89 | 0.07 | 2.06 | 3.53 | -4.71 |
| H14 | 1.72 | -0.30 | 1.14 | -0.03 | -0.07 | 0.10 |
| H15 | 0.16 | 0.72 | 2.82 | -0.01 | 0.02 | 0.01 |
| H16 | 0.47 | 2.25 | 1.97 | 0.02 | 0.03 | -0.01 |
| H17 | -1.32 | 1.70 | 0.32 | 0.00 | 0.00 | 0.00 |
| H18 | -2.05 | 0.75 | 1.64 | 0.00 | 0.00 | -0.01 |

# C=CC=C=CCCl

| atom | x (Å) | y (Å) | z (Å) | Fx (eV/Å) | Fy (eV/Å) | Fz (eV/Å) |
| --- | --- | --- | --- | --- | --- | --- |
| C1 | -0.42 | 1.75 | 2.59 | -1.50 | 3.86 | 0.69 |
| C2 | -0.19 | 1.33 | 1.34 | -0.15 | 0.42 | -0.04 |
| C3 | 0.33 | 0.01 | 1.03 | 0.02 | -0.07 | 0.13 |
| C4 | 0.57 | -0.41 | -0.19 | 0.00 | 0.00 | -0.08 |
| C5 | 0.79 | -0.83 | -1.41 | 0.02 | 0.02 | 0.05 |
| C6 | -0.25 | -1.54 | -2.21 | -0.03 | -0.02 | -0.01 |
| Cl7 | -0.64 | -0.62 | -3.70 | 0.00 | 0.00 | 0.01 |
| H8 | -0.92 | 3.03 | 2.85 | 1.72 | -4.43 | -0.89 |
| H9 | -0.24 | 1.10 | 3.44 | -0.10 | 0.23 | 0.14 |
| H10 | -0.38 | 1.99 | 0.51 | 0.01 | -0.03 | 0.00 |
| H11 | 0.53 | -0.66 | 1.86 | 0.00 | 0.00 | -0.01 |
| H12 | 1.76 | -0.67 | -1.88 | -0.01 | 0.00 | 0.01 |
| H13 | 0.10 | -2.51 | -2.55 | 0.01 | 0.00 | 0.00 |
| H14 | -1.17 | -1.66 | -1.65 | 0.00 | 0.00 | 0.00 |

# C[Si](C)(C)[C@@H]1C(=O)NC(=O)[C@H]1CCl

| atom | x (Å) | y (Å) | z (Å) | Fx (eV/Å) | Fy (eV/Å) | Fz (eV/Å) |
| --- | --- | --- | --- | --- | --- | --- |
| C1 | -0.31 | -1.95 | 1.50 | -0.07 | -0.01 | 0.00 |
| Si2 | -1.09 | -0.52 | 0.59 | 0.10 | 0.10 | 0.25 |
| C3 | -1.83 | -1.10 | -1.02 | -0.01 | 0.01 | -0.03 |
| C4 | -2.35 | 0.34 | 1.65 | 0.00 | -0.02 | -0.01 |
| C5 | 0.31 | 0.70 | 0.18 | 1.03 | 1.41 | 3.11 |
| C6 | -0.19 | 1.80 | -0.72 | 0.09 | 0.20 | 0.32 |
| O7 | -1.08 | 2.58 | -0.51 | -0.03 | -0.02 | -0.05 |
| N8 | 0.55 | 1.76 | -1.90 | 0.05 | -0.05 | -0.01 |
| C9 | 1.57 | 0.83 | -1.90 | -0.01 | 0.06 | -0.02 |
| O10 | 2.36 | 0.65 | -2.79 | 0.00 | -0.01 | 0.01 |
| C11 | 1.49 | 0.07 | -0.58 | 0.06 | 0.14 | 0.21 |
| C12 | 2.83 | 0.10 | 0.13 | 0.05 | 0.03 | 0.02 |
| Cl13 | 3.28 | 1.76 | 0.58 | 0.06 | -0.02 | -0.02 |
| H14 | -1.07 | -2.68 | 1.79 | 0.02 | 0.01 | -0.01 |
| H15 | 0.44 | -2.47 | 0.90 | 0.02 | -0.02 | -0.01 |
| H16 | 0.18 | -1.61 | 2.42 | 0.01 | 0.02 | 0.00 |
| H17 | -2.61 | -1.85 | -0.84 | 0.02 | 0.02 | 0.01 |
| H18 | -2.30 | -0.26 | -1.55 | 0.00 | 0.00 | -0.01 |
| H19 | -1.09 | -1.55 | -1.68 | 0.01 | 0.00 | -0.01 |
| H20 | -2.71 | 1.23 | 1.15 | -0.01 | 0.00 | 0.00 |
| H21 | -3.20 | -0.32 | 1.86 | -0.01 | 0.00 | 0.00 |
| H22 | -1.92 | 0.64 | 2.61 | 0.01 | 0.00 | -0.01 |
| H23 | 0.73 | 1.31 | 1.39 | -1.31 | -1.82 | -3.77 |
| H24 | 0.41 | 2.41 | -2.65 | -0.02 | -0.01 | 0.01 |
| H25 | 1.31 | -0.98 | -0.84 | -0.04 | -0.02 | 0.03 |
| H26 | 3.61 | -0.28 | -0.52 | 0.00 | 0.01 | -0.01 |
| H27 | 2.79 | -0.48 | 1.05 | -0.02 | 0.00 | -0.01 |